Tautomeric equilibria, computed (isolated molecules, 298.15 K, ±2 kJ/mol):

tautomer A                  tautomer B                     ΔH (A to B) (kJ/mol)  ΔG (A to B) (kJ/mol)
COc1cc(C)c(S)c(OC(C)CCO)c1  COC1=CC(C)C(=S)C(OC(C)CCO)=C1  104.9                 107.6
C=CCCC(=N)C(C)(C)C          C=CCC=C(N)C(C)(C)C             8.3                   10.3